## Computed conformers (isolated molecules, atoms numbered as in the SMILES, hydrogens last, ±0.4 kJ/mol)

### C=Cc1ccc(Cc2ccccc2)[nH]1

conformer: shape | ΔE (kJ/mol)
1: C1-C2-C3-C4 179°; C5-C6-C7-C8 139°; C6-C7-C8-C9 119° | 0.0
2: C1-C2-C3-C4 -179°; C5-C6-C7-C8 -142°; C6-C7-C8-C9 -108° | 0.0
3: C1-C2-C3-C4 179°; C5-C6-C7-C8 -13°; C6-C7-C8-C9 -78° | 4.7
4: C1-C2-C3-C4 3°; C5-C6-C7-C8 146°; C6-C7-C8-C9 -68° | 5.5
5: C1-C2-C3-C4 2°; C5-C6-C7-C8 -125°; C6-C7-C8-C9 -130° | 5.6

### C=Cc1ccc(Cl)[nH]1

1: C1-C2-C3-C4 180° | 0.0
2: C1-C2-C3-C4 0° | 5.3

### C=Cc1ccc(O)[nH]1

1: C1-C2-C3-C4 -180°; C5-C6-O7-H14 0° | 0.0
2: C1-C2-C3-C4 2°; C5-C6-O7-H14 0° | 7.3

### C=Cc1ccc[nH]1

1: C1-C2-C3-C4 180° | 0.0
2: C1-C2-C3-C4 -1° | 4.6

### CC#Cc1ccc(C(C)C)[nH]1

1: C6-C7-C8-C9 118° | 0.0
2: C6-C7-C8-C9 -62° | 2.1

### CC#Cc1ccc(CN)[nH]1

1: C6-C7-C8-N9 -144°; C7-C8-N9-H18 -173° | 0.0
2: C6-C7-C8-N9 -98°; C7-C8-N9-H18 56° | 8.1
3: C6-C7-C8-N9 -24°; C7-C8-N9-H18 -63° | 11.3